**Bond dissociation enthalpies (computed, gas phase, 298.15 K, some bonds left out, machine-learned potential, ±0.5 kcal/mol)**

**CC1CCNC1**

bond	radicals formed	bond dissociation enthalpy (kcal/mol)
C-H	[CH2]C1CCNC1 + hydrogen atom ([H])	101.3
C-H	CC1[CH]CNC1 + hydrogen atom ([H])	97.3
C-H	C[C]1CCNC1 + hydrogen atom ([H])	95.3
N-H	CC1CC[N]C1 + hydrogen atom ([H])	91.1
C-H	CC1[CH]NCC1 + hydrogen atom ([H])	90.3
C-H	CC1C[CH]NC1 + hydrogen atom ([H])	90.1
C-C	methyl radical ([CH3]) + [CH]1CCNC1	86.7

**CCC1CCN(Br)C1**

bond	radicals formed	bond dissociation enthalpy (kcal/mol)
C-H	[CH2]CC1CCN(Br)C1 + hydrogen atom ([H])	101.4
C-H	C[CH]C1CCN(Br)C1 + hydrogen atom ([H])	99.0
C-H	CCC1[CH]CN(Br)C1 + hydrogen atom ([H])	98.1
C-H	CC[C]1CCN(Br)C1 + hydrogen atom ([H])	96.3
C-C	methyl radical ([CH3]) + [CH2]C1CCN(Br)C1	89.9
C-C	ethyl radical ([CH2]C) + BrN1C[CH]CC1	86.9
Br-N	CCC1CC[N]C1 + bromine atom ([Br])	45.5

**CCC1CCN(C#N)C1**

bond	radicals formed	bond dissociation enthalpy (kcal/mol)
C-N	CCC1CC[N]C1 + [C]#N	108.7
C-H	[CH2]CC1CCN(C#N)C1 + hydrogen atom ([H])	101.5
C-H	C[CH]C1CCN(C#N)C1 + hydrogen atom ([H])	98.9
C-H	CCC1[CH]CN(C#N)C1 + hydrogen atom ([H])	98.7
C-H	CC[C]1CCN(C#N)C1 + hydrogen atom ([H])	96.7
C-H	CCC1[CH]N(C#N)CC1 + hydrogen atom ([H])	93.1
C-H	CCC1C[CH]N(C#N)C1 + hydrogen atom ([H])	93.0
C-C	methyl radical ([CH3]) + [CH2]C1CCN(C#N)C1	89.8
C-C	ethyl radical ([CH2]C) + N#CN1C[CH]CC1	87.3

**CCC1CCN(C)C1**

bond	radicals formed	bond dissociation enthalpy (kcal/mol)
C-H	[CH2]CC1CCN(C)C1 + hydrogen atom ([H])	101.5
C-H	C[CH]C1CCN(C)C1 + hydrogen atom ([H])	98.8
C-H	CCC1[CH]CN(C)C1 + hydrogen atom ([H])	97.8
C-H	CC[C]1CCN(C)C1 + hydrogen atom ([H])	96.3
C-H	[CH2]N1CCC(CC)C1 + hydrogen atom ([H])	92.2
C-H	CCC1[CH]N(C)CC1 + hydrogen atom ([H])	90.7
C-H	CCC1C[CH]N(C)C1 + hydrogen atom ([H])	90.7
C-C	methyl radical ([CH3]) + [CH2]C1CCN(C)C1	89.6
C-C	ethyl radical ([CH2]C) + CN1C[CH]CC1	86.5
C-N	CCC1CC[N]C1 + methyl radical ([CH3])	77.3